Enthalpies of isomers (computed, gas phase, 298.15 K):

C7H7F3O (±0.2 kcal/mol)

isomer,enthalpy above the lowest of these (kcal/mol)
O/C=C/C=C/C=C/C(F)(F)F,0.0
O/C=C/C=C\C=C\C(F)(F)F,1.3
O/C=C/C=C/C=C\C(F)(F)F,2.6
O/C=C/C=C\C=C/C(F)(F)F,4.5

C5H3F2N5 (±0.5 kcal/mol)

isomer,enthalpy above the lowest of these (kcal/mol)
FC(F)c1ncc2nn[nH]c2n1,0.0
C=CC(F)(F)c1nnnn1C#N,49.0

C13H12BrFS2 (±0.3 kcal/mol)

isomer,enthalpy above the lowest of these (kcal/mol)
C#CCc1ccc2c(c1)[C@](F)(Br)SC[C@@H]2SC,0.0
C#CCc1ccc2c(c1)[C@](F)(Br)SC[C@H]2SC,0.7

C10H13F2NO2 (±0.2 kcal/mol)

isomer,enthalpy above the lowest of these (kcal/mol)
Nc1ccc([C@H](O)[C@@H](O)CC(F)F)cc1,0.0
Nc1ccc([C@H](O)[C@H](O)CC(F)F)cc1,1.1